Calculated positions (bohr) and forces (hartree/bohr, ±0.00018), distorted molecules. Atoms in the order of the SMILES, hydrogens last

# N#CCCC(=O)[C@H](O)CCO

Energy above the relaxed shape: 0.0138 hartree

Positions:
N1 -4.148 -3.682 0.317
C2 -3.096 -3.232 -1.591
C3 -1.596 -2.630 -3.793
C4 0.938 -1.565 -3.033
C5 0.552 0.953 -1.788
O6 -1.046 2.388 -2.529
C7 2.382 1.875 0.300
O8 4.048 -0.114 1.125
C9 0.908 3.064 2.460
C10 -1.272 1.450 3.380
O11 -0.317 -1.027 3.753
H12 -2.603 -1.324 -4.973
H13 -1.332 -4.372 -4.937
H14 2.001 -2.727 -1.771
H15 2.191 -1.258 -4.754
H16 3.642 3.319 -0.564
H17 3.046 -1.013 2.286
H18 0.048 5.005 1.780
H19 2.231 3.464 3.913
H20 -2.679 1.445 1.960
H21 -2.042 2.270 5.183
H22 -1.717 -2.195 3.381

Forces:
N1 0.0204 0.0094 -0.0375
C2 -0.0249 -0.0113 0.0463
C3 0.0077 -0.0253 -0.0199
C4 0.0167 0.0104 -0.0172
C5 0.0255 0.0153 0.0034
O6 -0.0168 0.0080 -0.0037
C7 0.0124 -0.0106 -0.0099
O8 0.0013 0.0263 -0.0182
C9 -0.0272 0.0399 -0.0243
C10 0.0175 0.0153 0.0256
O11 -0.0208 -0.0197 -0.0019
H12 -0.0055 0.0087 -0.0035
H13 -0.0026 0.0091 0.0090
H14 0.0036 -0.0127 0.0055
H15 -0.0166 -0.0023 0.0196
H16 -0.0099 -0.0088 0.0028
H17 -0.0115 -0.0168 0.0184
H18 0.0183 -0.0378 0.0129
H19 0.0110 0.0039 0.0159
H20 -0.0195 -0.0011 -0.0118
H21 0.0047 -0.0093 -0.0164
H22 0.0165 0.0094 0.0050

Bond to hydrogen, length, relaxed length, force on H away from its neighbour:
C3–H12 2.028 2.056 0.0104
C3–H13 2.101 2.057 -0.0128
C4–H14 2.018 2.050 0.0126
C4–H15 2.151 2.065 -0.0257
C7–H16 2.102 2.065 -0.0131
O8–H17 1.778 1.825 0.0270
C9–H18 2.229 2.058 -0.0439
C9–H19 2.005 2.059 0.0196
C10–H20 1.999 2.060 0.0221
C10–H21 2.125 2.063 -0.0192
O11–H22 1.861 1.818 -0.0193

# C#C/C=C\Cc1ccc([N+](=O)[O-])cc1

Energy above the relaxed shape: 0.1951 hartree

Positions:
C1 -3.327 7.394 0.864
C2 -3.220 5.903 -0.544
C3 -3.205 4.538 -2.568
C4 -0.985 3.024 -3.270
C5 1.184 2.717 -1.775
C6 1.277 0.005 -0.431
C7 -0.588 -0.411 1.357
C8 -0.831 -2.821 2.160
C9 1.419 -4.376 1.902
N10 1.304 -7.400 2.847
O11 3.077 -8.621 2.374
O12 -0.403 -7.799 4.139
C13 3.079 -3.867 0.170
C14 3.246 -1.609 -0.657
H15 -3.874 8.502 2.640
H16 -4.686 4.812 -4.157
H17 -1.233 1.995 -5.216
H18 0.821 4.230 -0.066
H19 3.106 2.991 -2.795
H20 -2.165 0.668 1.750
H21 -2.137 -3.375 3.579
H22 4.325 -5.626 -0.238
H23 4.429 -1.189 -2.173

Forces:
C1 -0.0413 0.2677 0.3024
C2 0.0096 -0.1634 -0.1512
C3 0.0591 -0.1151 -0.1586
C4 -0.1207 0.0232 -0.0648
C5 0.0568 0.0001 0.0754
C6 -0.0114 0.0896 0.0086
C7 -0.0038 -0.0302 -0.0279
C8 0.0622 -0.0472 0.0506
C9 -0.1109 -0.0530 0.0350
N10 0.0237 0.1326 -0.0380
O11 0.0520 -0.0502 -0.0192
O12 -0.0799 -0.0368 0.0563
C13 0.0811 -0.1515 0.0209
C14 0.0015 0.0956 -0.0831
H15 0.0192 -0.0200 -0.0437
H16 0.0242 -0.0091 0.0347
H17 0.0098 0.0200 0.0398
H18 0.0244 -0.0345 -0.0390
H19 -0.0348 0.0016 0.0165
H20 -0.0232 0.0370 -0.0002
H21 -0.0169 -0.0047 0.0038
H22 -0.0106 0.0408 0.0004
H23 0.0297 0.0077 -0.0187

Bond to hydrogen, length, relaxed length, force on H away from its neighbour:
C1–H15 2.164 2.006 -0.0510
C3–H16 2.189 2.045 -0.0427
C4–H17 2.215 2.046 -0.0454
C5–H18 2.311 2.061 -0.0553
C5–H19 2.193 2.062 -0.0380
C7–H20 1.951 2.046 0.0392
C8–H21 2.007 2.037 0.0150
C13–H22 2.194 2.038 -0.0388
C14–H23 1.968 2.045 0.0339